Conformers (calculated, isolated molecules, atoms numbered as in the SMILES, hydrogens last, ±0.1 kcal/mol):

CP(C)[C@H](O)/C=C\C(=O)B(O)O

conformer: shape | ΔE (kcal/mol)
1: C1-P2-C4-O5 49°; P2-C4-O5-H20 67°; P2-C4-C6-C7 -79°; C6-C7-C8-O9 3°; C7-C8-B10-O11 -1°; hydrogen bond O12-H···O9 2.24 Å | 0.00
2: C1-P2-C4-O5 47°; P2-C4-O5-H20 69°; P2-C4-C6-C7 -79°; C6-C7-C8-O9 4°; C7-C8-B10-O11 -179°; hydrogen bond O11-H···O9 2.20 Å | 3.43
3: C1-P2-C4-O5 46°; P2-C4-O5-H20 70°; P2-C4-C6-C7 -79°; C6-C7-C8-O9 4°; C7-C8-B10-O11 -1° | 7.14

CP(C)CC(=O)O/N=C/CN

1: C1-P2-C4-C5 59°; P2-C4-C5-O6 -80°; C4-C5-O7-N8 -174°; C5-O7-N8-C9 -177°; N8-C9-C10-N11 -1° | 0.00
2: C1-P2-C4-C5 59°; P2-C4-C5-O6 -80°; C4-C5-O7-N8 -170°; C5-O7-N8-C9 -167°; N8-C9-C10-N11 -121° | 0.34
3: C1-P2-C4-C5 55°; P2-C4-C5-O6 -82°; C4-C5-O7-N8 5°; C5-O7-N8-C9 -177°; N8-C9-C10-N11 -122° | 1.04
4: C1-P2-C4-C5 -69°; P2-C4-C5-O6 99°; C4-C5-O7-N8 -2°; C5-O7-N8-C9 172°; N8-C9-C10-N11 2° | 1.43